# Computed vibrations (isolated molecules, harmonic)

## COC[C@@H](F)CC(=O)OC, C6H11FO3

Harmonic vibrations (cm^-1): 26, 43, 88, 125, 143, 158, 170, 218, 235, 298, 331, 361, 389, 482, 577, 661, 725, 870, 919, 943, 969, 1032, 1068, 1111, 1143, 1181, 1186, 1189, 1216, 1220, 1239, 1253, 1294, 1348, 1397, 1430, 1433, 1467, 1481, 1482, 1497, 1501, 1506, 1509, 1523, 1787, 2997, 3005, 3050, 3057, 3067, 3073, 3088, 3140, 3145, 3148, 3183
Zero-point energy: 455.6 kJ/mol
Entropy at 298.15 K (vibrations below 60 cm^-1 counted as 60): 444.8 J/(mol K)
Rotational constants (GHz): 1.830, 0.786, 0.639

## C#C[C@@H]1CC[C@@](F)(NN)S[C@@H]2[C@H](Cl)[C@H]([N+](=O)[O-])[C@@](O)(Cl)S[C@]12O, C11H14Cl2FN3O4S2

Harmonic vibrations (cm^-1): 38, 52, 72, 87, 102, 119, 122, 131, 137, 147, 158, 179, 194, 211, 225, 239, 240, 265, 275, 277, 287, 302, 309, 311, 318, 338, 367, 388, 405, 412, 422, 439, 454, 475, 507, 520, 555, 558, 601, 612, 629, 644, 657, 674, 684, 726, 732, 764, 803, 830, 860, 881, 884, 920, 926, 976, 984, 994, 1003, 1050, 1060, 1074, 1102, 1114, 1139, 1157, 1173, 1186, 1236, 1244, 1258, 1274, 1284, 1294, 1316, 1323, 1335, 1354, 1359, 1367, 1378, 1384, 1388, 1403, 1404, 1479, 1498, 1510, 1628, 1696, 2172, 3032, 3035, 3050, 3061, 3101, 3112, 3116, 3135, 3459, 3474, 3542, 3575, 3796, 3799
Zero-point energy: 695.9 kJ/mol
Entropy at 298.15 K (vibrations below 60 cm^-1 counted as 60): 655.6 J/(mol K)
Rotational constants (GHz): 0.297, 0.189, 0.154

## CN(C)c1ccc(C#CCl)cc1, C10H10ClN

Harmonic vibrations (cm^-1): 46, 59, 73, 124, 163, 190, 227, 256, 278, 308, 314, 418, 450, 458, 458, 523, 536, 590, 655, 731, 759, 819, 833, 903, 956, 971, 973, 1030, 1087, 1136, 1147, 1155, 1199, 1212, 1266, 1283, 1325, 1358, 1386, 1444, 1462, 1486, 1496, 1504, 1519, 1537, 1565, 1599, 1662, 2276, 2988, 2993, 3086, 3087, 3137, 3147, 3194, 3195, 3225, 3226
Zero-point energy: 457.5 kJ/mol
Entropy at 298.15 K (vibrations below 60 cm^-1 counted as 60): 455.6 J/(mol K)
Rotational constants (GHz): 3.504, 0.267, 0.250

## O=CN1CC[C@@H](C2CC2)C1, C8H13NO

Harmonic vibrations (cm^-1): 33, 77, 132, 145, 178, 236, 283, 334, 364, 432, 526, 560, 738, 783, 822, 834, 874, 891, 914, 937, 960, 1001, 1010, 1028, 1051, 1077, 1103, 1126, 1137, 1182, 1191, 1203, 1225, 1237, 1248, 1274, 1297, 1303, 1350, 1364, 1367, 1413, 1448, 1456, 1474, 1498, 1520, 1523, 1534, 1742, 2977, 3011, 3023, 3047, 3051, 3100, 3104, 3122, 3142, 3145, 3149, 3229, 3242
Zero-point energy: 531.0 kJ/mol
Entropy at 298.15 K (vibrations below 60 cm^-1 counted as 60): 406.4 J/(mol K)
Rotational constants (GHz): 3.959, 0.658, 0.592

## O=[N+]([O-])c1ccc(CSCF)cc1, C8H8FNO2S

Harmonic vibrations (cm^-1): 30, 38, 59, 66, 106, 157, 227, 267, 310, 351, 390, 412, 419, 504, 529, 637, 640, 697, 717, 762, 784, 818, 853, 869, 873, 882, 976, 988, 998, 1023, 1036, 1118, 1133, 1174, 1198, 1232, 1264, 1282, 1334, 1348, 1360, 1386, 1447, 1479, 1484, 1534, 1586, 1649, 1656, 3073, 3074, 3131, 3142, 3186, 3189, 3235, 3235
Zero-point energy: 402.8 kJ/mol
Entropy at 298.15 K (vibrations below 60 cm^-1 counted as 60): 464.6 J/(mol K)
Rotational constants (GHz): 1.654, 0.327, 0.298